Reaction energies, calculated (isolated molecules, 298.15 K, ±0.7 kcal/mol):

reaction: type; ΔH (kcal/mol)
C#Cc1ccc(N)c([N+](=O)[O-])c1 + water, O → (4-aminophenyl)acetylene, C#Cc1ccc(N)cc1 + nitric acid, O[N+](=O)[O-]: reverse of the nitration of the aromatic ring with nitric acid; 31.5
C=Cc1ccc(N)cc1 → (4-aminophenyl)acetylene, C#Cc1ccc(N)cc1 + hydrogen, [H][H]: reverse of the hydrogenation of the C#C bond to C=C; 40.3
C#Cc1ccc(N)cc1[N+](=O)[O-] + water, O → (4-aminophenyl)acetylene, C#Cc1ccc(N)cc1 + nitric acid, O[N+](=O)[O-]: reverse of the nitration of the aromatic ring with nitric acid; 25.9
C#Cc1ccc(N)c(Cl)c1 + hydrogen chloride, Cl → (4-aminophenyl)acetylene, C#Cc1ccc(N)cc1 + chlorine, ClCl: reverse of the chlorination of the aromatic ring; 30.1